**Geometry and vibrations of N#CNC(=O)N[SiH3], C2H5N3OSi, computed (gas phase, Å, at the energy minimum)**

Vibrational wavenumbers, cm⁻¹: 73, 108, 121, 178, 179, 379, 383, 479, 535, 536, 641, 667, 699, 775, 885, 959, 962, 977, 1000, 1147, 1259, 1430, 1483, 1786, 2281, 2296, 2299, 2301, 3601, 3640
Zero-point energy: 48.7 kcal/mol
Entropy at 298.15 K (vibrations below 60 cm^-1 counted as 60): 374.7 J/(mol K)
Rotational constants (GHz): 4.391, 1.317, 1.025

12
N#CNC(=O)N[SiH3]
H -0.3931 1.3432 -2.3875
N -0.2325 1.2831 -1.3966
N 0.0741 -0.1034 0.4694
H 0.1542 0.7497 1.0000
O -0.2463 -0.9736 -1.5986
C -0.1381 -0.0147 -0.8667
H -1.0373 -2.4503 0.9904
C -0.1340 2.3928 -0.6615
Si 0.2082 -1.6988 1.1857
H 0.4311 -1.4214 2.6135
H 1.3512 -2.4202 0.6134
N -0.0375 3.3135 0.0385